## Conformers of C=CN[C@@H](Br)C(=O)O (computed, isolated molecules, atoms numbered as in the SMILES, hydrogens last, machine-learned potential, ±0.1 kcal/mol)

| conformer | shape | ΔE (kcal/mol) |
| --- | --- | --- |
| 1 | C1-C2-N3-C4 4°; C2-N3-C4-Br5 69°; N3-C4-C6-O7 -23°; C4-C6-O8-H14 177° | 0.00 |
| 2 | C1-C2-N3-C4 -158°; C2-N3-C4-Br5 68°; N3-C4-C6-O7 -25°; C4-C6-O8-H14 177° | 0.94 |
| 3 | C1-C2-N3-C4 4°; C2-N3-C4-Br5 71°; N3-C4-C6-O7 142°; C4-C6-O8-H14 -179° | 1.64 |
| 4 | C1-C2-N3-C4 -155°; C2-N3-C4-Br5 71°; N3-C4-C6-O7 140°; C4-C6-O8-H14 -179° | 2.26 |
| 5 | C1-C2-N3-C4 0°; C2-N3-C4-Br5 70°; N3-C4-C6-O7 1°; C4-C6-O8-H14 17° | 2.95 |